Isomers, calculated (gas phase, 298.15 K)

C4H10NO3P (±0.008 eV):

isomer: relative enthalpy (eV)
- CN(C)/C=C/P(=O)(O)O: 0.000
- CN(C)/C=C\P(=O)(O)O: 0.228

C4H6N6O5 (±0.011 eV):

- O=C(O)[C@](/C=N/O)(NO)Oc1nn[nH]n1: 0.000
- O=C(O)[C@](/C=N\O)(NO)Oc1nn[nH]n1: 0.090

C12H17NO2 (±0.03 eV):

- CC[C@H](Cc1ccc(N)cc1)OC(C)=O: 0.000
- CC(=O)Oc1cccc(NCC(C)C)c1: 0.427
- COc1cccc(CN[C@H]2CCOC2)c1: 1.904